# Enthalpies of homolysis of c1nsc2c1CNCN2 (computed, gas phase, 298.15 K, ±2 kJ/mol)

bond,radicals formed,enthalpy of homolysis (kJ/mol)
N-H,c1nsc2c1CNC[N]2 + hydrogen atom ([H]),349
C-H,[CH]1NCNc2sncc21 + hydrogen atom ([H]),350
C-H,[CH]1NCc2cnsc2N1 + hydrogen atom ([H]),380
N-H,c1nsc2c1C[N]CN2 + hydrogen atom ([H]),409
C-H,[c]1nsc2c1CNCN2 + hydrogen atom ([H]),458